Conformers (computed, gas phase, atoms numbered as in the SMILES, hydrogens last, machine-learned potential, ±0.1 kcal/mol):

**N#CCC(=N)CN**

{"conformer": "1", "shape": "C2-C3-C4-N5 -123°; C3-C4-C6-N7 -172°; C4-C6-N7-H13 85°; hydrogen bond N5-H···N7 2.22 Å", "delta_e_kcal_per_mol": 0.00}
{"conformer": "2", "shape": "C2-C3-C4-N5 125°; C3-C4-C6-N7 -179°; C4-C6-N7-H13 -64°", "delta_e_kcal_per_mol": 1.02}
{"conformer": "3", "shape": "C2-C3-C4-N5 -126°; C3-C4-C6-N7 54°; C4-C6-N7-H13 81°", "delta_e_kcal_per_mol": 1.96}
{"conformer": "4", "shape": "C2-C3-C4-N5 122°; C3-C4-C6-N7 178°; C4-C6-N7-H13 -65°", "delta_e_kcal_per_mol": 2.28}
{"conformer": "5", "shape": "C2-C3-C4-N5 -134°; C3-C4-C6-N7 36°; C4-C6-N7-H13 141°", "delta_e_kcal_per_mol": 2.75}

**CC(=O)[C@@H]1CC[C@@H]2CCCC[C@@]2(F)S1**

{"conformer": "1", "shape": "C1-C2-C4-C5 171°; C2 on C4 axial; C8 on C7 equatorial; C11 on C12 equatorial; F13 on C12 axial; C6 on C7 equatorial; F13 on C12 axial; S14 on C12 equatorial", "delta_e_kcal_per_mol": 0.00}
{"conformer": "2", "shape": "C1-C2-C4-C5 49°; C2 on C4 axial; C8 on C7 equatorial; C11 on C12 equatorial; F13 on C12 axial; C6 on C7 equatorial; F13 on C12 axial; S14 on C12 equatorial", "delta_e_kcal_per_mol": 3.85}
{"conformer": "3", "shape": "C1-C2-C4-C5 -32°; C2 on C4 axial; C8 on C7 equatorial; C11 on C12 equatorial; F13 on C12 axial; C6 on C7 equatorial; F13 on C12 axial; S14 on C12 equatorial", "delta_e_kcal_per_mol": 5.09}
{"conformer": "4", "shape": "C1-C2-C4-C5 61°", "delta_e_kcal_per_mol": 5.45}

**CC(=O)[C@@H]1CC[C@H]2CCCC[C@@]2(F)S1**

{"conformer": "1", "shape": "C1-C2-C4-C5 50°", "delta_e_kcal_per_mol": 0.00}
{"conformer": "2", "shape": "C1-C2-C4-C5 171°", "delta_e_kcal_per_mol": 0.99}
{"conformer": "3", "shape": "C1-C2-C4-C5 -178°", "delta_e_kcal_per_mol": 1.09}
{"conformer": "4", "shape": "C1-C2-C4-C5 -179°", "delta_e_kcal_per_mol": 1.94}
{"conformer": "5", "shape": "C1-C2-C4-C5 83°", "delta_e_kcal_per_mol": 2.61}

**CC(=O)N[C@@H]1C[C@@H]2CCC[C@H]2[C@@H]1NCS(N)(=O)=O**

{"conformer": "1", "shape": "C1-C2-N4-C5 177°; C2-N4-C5-C6 -164°; C11-C12-N13-C14 -22°; C12-N13-C14-S15 -79°; N13-C14-S15-N16 -178°; hydrogen bond N13-H···O3 2.29 Å", "delta_e_kcal_per_mol": 0.00}
{"conformer": "2", "shape": "C1-C2-N4-C5 -180°; C2-N4-C5-C6 -75°; C11-C12-N13-C14 167°; C12-N13-C14-S15 159°; N13-C14-S15-N16 178°", "delta_e_kcal_per_mol": 1.98}
{"conformer": "3", "shape": "C1-C2-N4-C5 -178°; C2-N4-C5-C6 -71°; C11-C12-N13-C14 168°; C12-N13-C14-S15 -76°; N13-C14-S15-N16 -57°", "delta_e_kcal_per_mol": 2.24}
{"conformer": "4", "shape": "C1-C2-N4-C5 -178°; C2-N4-C5-C6 -73°; C11-C12-N13-C14 176°; C12-N13-C14-S15 -66°; N13-C14-S15-N16 82°", "delta_e_kcal_per_mol": 2.42}
{"conformer": "5", "shape": "C1-C2-N4-C5 -178°; C2-N4-C5-C6 -72°; C11-C12-N13-C14 62°; C12-N13-C14-S15 70°; N13-C14-S15-N16 168°", "delta_e_kcal_per_mol": 2.68}